Distorted molecules: computed positions (nm) and forces (kJ/mol/nm, ±9); atoms in the order of the SMILES, hydrogens last

CS[C@H]1O[C@@H]1CN:

Energy above the relaxed shape: 356.6 kJ/mol

atom  x (nm)   y (nm)   z (nm)   Fx (kJ/mol/nm)  Fy (kJ/mol/nm)  Fz (kJ/mol/nm)
C1    0.3043   0.0450   -0.0102  145             -773            -4263
S2    0.1663   0.1562   0.0035   -1357           -812            -202
C3    0.0303   0.0262   -0.0047  3498            647             -4147
O4    0.0101   -0.0422  0.1093   -187            -2529           1654
C5    -0.0918  0.0448   0.0685   3566            5860            3099
C6    -0.2079  0.0007   0.0079   -5938           -1512           3220
N7    -0.1801  -0.1158  -0.0654  -5014           -4626           -1756
H8    0.3100   -0.0213  0.0696   -72             -1301           1192
H9    0.3928   0.1053   -0.0098  471             375             -34
H10   0.3085   -0.0176  -0.1225  -302            1629            3164
H11   0.0394   -0.0382  -0.1089  -395            1660            2731
H12   -0.0815  0.1460   0.1418   -1061           -2570           -2118
H13   -0.2559  0.0767   -0.0519  67              172             -130
H14   -0.2967  -0.0224  0.1088   2086            712             -2606
H15   -0.2981  -0.1540  -0.1033  4394            1396            1034
H16   -0.1645  -0.1996  -0.0010  99              1673            -841

Bond to hydrogen, length, relaxed length, force on H away from its neighbour:
C1–H8 0.1039 0.1087 1742
C1–H9 0.1071 0.1086 600
C1–H10 0.1286 0.1088 -3565
C3–H11 0.1228 0.1083 -3216
C5–H12 0.1254 0.1085 -3400
C6–H13 0.1080 0.1092 163
C6–H14 0.1364 0.1097 -3407
N7–H15 0.1297 0.1010 -4711
N7–H16 0.1068 0.1011 -1805

Cc1ccc([SiH2]OCCC#N)cc1:

Energy above the relaxed shape: 1073.9 kJ/mol

atom  x (nm)   y (nm)   z (nm)   Fx (kJ/mol/nm)  Fy (kJ/mol/nm)  Fz (kJ/mol/nm)
C1    -0.0801  0.3268   -0.2497  1192            -2688           -265
C2    -0.0128  0.2155   -0.1661  -533            1921            -210
C3    -0.0540  0.0892   -0.1795  2907            -6789           1498
C4    0.0279   -0.0519  -0.1123  1830            18781           117
C5    0.1032   0.0279   -0.0019  -4750           -22347          -3237
Si6   0.1902   -0.1014  0.0851   189             3343            4474
O7    0.0846   -0.2147  0.1298   2744            -2235           -1417
C8    -0.0095  -0.1914  0.2101   -8793           6714            5970
C9    -0.1338  -0.2795  0.2022   961             511             5830
C10   -0.1793  -0.2879  0.0811   -4358           -754            -14688
N11   -0.2101  -0.2949  -0.0394  1645            443             6970
C12   0.1358   0.1372   0.0047   5566            22086           2764
C13   0.0733   0.2433   -0.0667  2264            2950            101
H14   -0.0148  0.4134   -0.2581  -166            -140            -305
H15   -0.1009  0.2686   -0.3446  -159            1585            696
H16   -0.1654  0.3470   -0.1907  -1250           684             -84
H17   -0.1208  0.0693   -0.2523  -2232           -928            -2224
H18   -0.0052  -0.1354  -0.1049  -3936           -9700           562
H19   0.2846   -0.1700  0.0296   3278            -2508           -2645
H20   0.2765   -0.0350  0.2123   -1375           -759            -1310
H21   -0.0160  -0.1560  0.3272   2156            -1585           -2017
H22   -0.0761  -0.0773  0.1922   1940            -2072           -552
H23   -0.2249  -0.2698  0.2702   1603            763             -168
H24   -0.0979  -0.3726  0.2234   827             -2931           923
H25   0.2108   0.1903   0.0825   -1348           -1897           -1243
H26   0.1025   0.3575   -0.0610  -200            -2448           458

Bond to hydrogen, length, relaxed length, force on H away from its neighbour:
C1–H14 0.1088 0.1089 -188
C1–H15 0.1133 0.1087 -1369
C1–H16 0.1057 0.1091 1093
C3–H17 0.1008 0.1082 3269
C4–H18 0.0901 0.1084 10479
Si6–H19 0.1292 0.1470 4862
Si6–H20 0.1674 0.1482 -2005
C8–H21 0.1225 0.1093 -2500
C8–H22 0.1333 0.1094 -2668
C9–H23 0.1141 0.1091 -1315
C9–H24 0.1020 0.1089 3158
C12–H25 0.1204 0.1084 -2479
C13–H26 0.1180 0.1083 -2396